# Conformers, computed (isolated molecules, atoms numbered as in the SMILES, hydrogens last, ±0.4 kJ/mol)

## Cc1cc([N+](=O)[O-])ccc1NNC(C)(C)C

conformer: shape | ΔE (kJ/mol)
1: C3-C4-N5-O6 -180°; C9-C10-N11-N12 15°; C10-N11-N12-C13 -138°; N11-N12-C13-C14 67° | 0.00
2: C3-C4-N5-O6 0°; C9-C10-N11-N12 20°; C10-N11-N12-C13 -108°; N11-N12-C13-C14 175° | 5.17

## Cc1cc([Si](C)(C)C)c(B(O)O)cc1C(N)=O

1: C3-C4-Si5-C6 131°; C4-C9-B10-O11 -42°; C9-B10-O11-H31 -180°; C9-B10-O12-H32 -7°; C13-C14-C15-N16 -36° | 0.00
2: C3-C4-Si5-C6 -11°; C4-C9-B10-O11 39°; C9-B10-O11-H31 3°; C9-B10-O12-H32 -175°; C13-C14-C15-N16 35° | 3.34
3: C3-C4-Si5-C6 -14°; C4-C9-B10-O11 -125°; C9-B10-O11-H31 6°; C9-B10-O12-H32 3°; C13-C14-C15-N16 36° | 8.50
4: C3-C4-Si5-C6 -114°; C4-C9-B10-O11 -5°; C9-B10-O11-H31 -180°; C9-B10-O12-H32 180°; C13-C14-C15-N16 -33° | 11.23
5: C3-C4-Si5-C6 -115°; C4-C9-B10-O11 -2°; C9-B10-O11-H31 -180°; C9-B10-O12-H32 -180°; C13-C14-C15-N16 -139° | 19.35

## Cc1cc([Si](C)(C)C)ccc1C(=O)OC(F)F

1: C3-C4-Si5-C6 -174°; C10-C11-C12-O13 180°; C11-C12-O14-C15 -180°; C12-O14-C15-F16 -157° | 0.00
2: C3-C4-Si5-C6 -117°; C10-C11-C12-O13 14°; C11-C12-O14-C15 -180°; C12-O14-C15-F16 157° | 5.33
3: C3-C4-Si5-C6 -16°; C10-C11-C12-O13 -20°; C11-C12-O14-C15 180°; C12-O14-C15-F16 154° | 5.70
4: C3-C4-Si5-C6 -59°; C10-C11-C12-O13 -173°; C11-C12-O14-C15 -179°; C12-O14-C15-F16 60° | 14.43
5: C3-C4-Si5-C6 176°; C10-C11-C12-O13 -23°; C11-C12-O14-C15 179°; C12-O14-C15-F16 -60° | 20.78

## Cc1cc([Si](C)(C)C)nnc1S(=O)(=O)N(c1cccs1)C(F)F

1: C3-C4-Si5-C6 -2°; N10-C11-S12-O13 -128°; C11-S12-N15-C16 -79°; S12-N15-C16-C17 -89°; S12-N15-C21-F22 123° | 0.00
2: C3-C4-Si5-C6 -126°; N10-C11-S12-O13 -129°; C11-S12-N15-C16 -79°; S12-N15-C16-C17 -94°; S12-N15-C21-F22 -122° | 0.12
3: C3-C4-Si5-C6 -122°; N10-C11-S12-O13 -160°; C11-S12-N15-C16 -75°; S12-N15-C16-C17 -96°; S12-N15-C21-F22 -121° | 1.54
4: C3-C4-Si5-C6 0°; N10-C11-S12-O13 40°; C11-S12-N15-C16 -71°; S12-N15-C16-C17 -82°; S12-N15-C21-F22 -106° | 2.60
5: C3-C4-Si5-C6 -1°; N10-C11-S12-O13 -106°; C11-S12-N15-C16 -89°; S12-N15-C16-C17 91°; S12-N15-C21-F22 -39° | 14.33

## Cc1cc2[nH]cnc2cc1NC[C@H]1CCOC1

1: C9-C10-N11-C12 -13°; C10-N11-C12-C13 -174°; N11-C12-C13-C14 -54°; hydrogen bond N11-H···O16 2.11 Å | 0.00
2: C9-C10-N11-C12 12°; C10-N11-C12-C13 -85°; N11-C12-C13-C14 179° | 6.01
3: C9-C10-N11-C12 -14°; C10-N11-C12-C13 -175°; N11-C12-C13-C14 -178° | 8.61
4: C9-C10-N11-C12 -13°; C10-N11-C12-C13 -176°; N11-C12-C13-C14 66° | 9.08
5: C9-C10-N11-C12 -21°; C10-N11-C12-C13 -65°; N11-C12-C13-C14 -177° | 9.98

## Cc1cc2c(C)cc(N(Cc3cncs3)C(=O)O)cc2nn1

1: C7-C8-N9-C10 -106°; C8-N9-C10-C11 72°; N9-C10-C11-C12 -104°; C8-N9-C16-O17 -166°; N9-C16-O18-H35 178° | 0.00
2: C7-C8-N9-C10 107°; C8-N9-C10-C11 -74°; N9-C10-C11-C12 -88°; C8-N9-C16-O17 166°; N9-C16-O18-H35 -178° | 2.10
3: C7-C8-N9-C10 -112°; C8-N9-C10-C11 74°; N9-C10-C11-C12 92°; C8-N9-C16-O17 -168°; N9-C16-O18-H35 178° | 2.15
4: C7-C8-N9-C10 -129°; C8-N9-C10-C11 -95°; N9-C10-C11-C12 114°; C8-N9-C16-O17 178°; N9-C16-O18-H35 178° | 2.15
5: C7-C8-N9-C10 141°; C8-N9-C10-C11 92°; N9-C10-C11-C12 -121°; C8-N9-C16-O17 0°; N9-C16-O18-H35 179° | 4.33